# Reaction enthalpies from bond strengths, computed (isolated molecules, 298.15 K, bond dissociation enthalpies in kJ/mol, ±2 kJ/mol)

c1coc(C2CO2)c1 + ClCl → Cl + Clc1ccc(C2CO2)o1
Broken: H-C in c1coc(C2CO2)c1 500.1, Cl-Cl in ClCl 242.0
Formed: H-Cl in Cl 431.1, C-Cl in Clc1ccc(C2CO2)o1 421.4
ΔH = 742.1 - 852.5 = -110.4 kJ/mol